## Geometry (calculated, gas phase, Å, at the energy minimum)

### CC(C)c1ccc2cccc(N(C)C)c2c1, C15H19N

35
CC(C)c1ccc2cccc(N(C)C)c2c1
C -0.314 -0.839 0.182
H 3.559 2.824 -1.908
H -0.170 3.068 -2.238
H 3.573 1.260 -1.081
H -0.904 0.135 4.499
H 1.249 0.025 -3.270
N -0.930 -0.186 2.455
C -1.396 -3.398 0.584
C 3.055 1.860 -1.828
C -1.415 -2.445 1.626
C 0.891 0.727 -1.251
C -0.335 -1.791 -0.868
H 0.204 -2.163 -2.921
C 0.234 -1.439 -2.116
H 3.151 1.354 -2.790
C -1.902 0.871 2.192
C 0.870 2.895 -2.513
C 0.330 0.404 -0.038
H 1.542 2.588 -0.508
C -0.888 -3.076 -0.645
H 1.363 3.860 -2.628
H -1.798 1.240 1.176
C -0.908 -1.177 1.441
H -1.732 1.695 2.885
H -0.886 -3.797 -1.452
H -2.095 -1.076 4.008
H 0.883 2.395 -3.482
H -0.361 -1.472 3.997
C 1.586 2.051 -1.458
C 0.820 -0.216 -2.307
C -1.087 -0.685 3.807
H -1.852 -2.720 2.575
H 0.404 1.100 0.786
H -1.807 -4.382 0.763
H -2.931 0.510 2.325

Rotational constants (GHz): 0.841, 0.367, 0.280

### CC(C)c1ncccc1S, C8H11NS

21
CC(C)c1ncccc1S
H 2.853 -1.792 -0.338
H 0.433 3.590 -0.233
H -1.907 0.539 -0.449
C 2.242 -0.899 -0.314
H -2.758 -0.495 1.641
H 3.892 0.468 -0.479
C 0.618 1.282 -0.240
C -1.689 -0.345 1.490
C 2.821 0.359 -0.391
N 0.926 -1.090 -0.209
C -1.798 -1.578 -0.700
C 1.992 1.469 -0.353
S -0.507 2.642 -0.167
H -1.398 0.578 1.992
H -1.296 -2.438 -0.264
C -1.360 -0.296 -0.003
H -1.155 -1.173 1.956
H 2.407 2.466 -0.412
H -2.874 -1.706 -0.591
C 0.117 -0.029 -0.175
H -1.558 -1.553 -1.762

Rotational constants (GHz): 1.367, 1.153, 0.703

### C=C[C@@H](N/C=C\CC(C)=O)C(C)(C)C, C12H21NO

35
C=C[C@@H](N/C=C\CC(C)=O)C(C)(C)C
H 1.337 -3.144 0.624
H -0.850 -3.291 1.914
C -0.025 -0.213 -1.909
H 0.576 4.596 -2.446
C -0.459 -1.125 0.307
H 0.728 0.512 -0.189
C -0.111 3.865 -2.016
C -2.957 -0.900 0.285
H -0.723 4.344 -1.258
C 0.319 -1.489 1.591
N 0.381 -0.346 -0.599
H 2.259 -1.640 0.618
H -0.690 -2.066 -0.203
H 1.269 -0.536 3.272
H -3.859 -0.333 0.464
C 1.387 1.800 -2.363
H -1.468 -1.879 2.773
H -1.667 0.601 0.970
C 0.405 0.728 -2.768
H -0.180 0.303 2.728
C 1.584 -2.256 1.209
H 0.042 0.702 -3.784
H 1.739 2.339 -3.242
H -0.011 -2.697 3.349
H 1.325 0.443 1.813
C 0.689 2.745 -1.410
H -3.069 -1.894 -0.130
H -0.734 3.486 -2.824
C 0.701 -0.242 2.389
C -0.559 -2.390 2.458
C -1.754 -0.404 0.569
O 0.737 2.569 -0.206
H 2.107 -2.580 2.110
H -0.713 -0.976 -2.250
H 2.245 1.367 -1.845

Rotational constants (GHz): 1.056, 0.390, 0.372